# Computed bonds broken and formed (gas phase, 298.15 K, bond dissociation enthalpies in kJ/mol, ±2 kJ/mol)

CC=C(C)c1ccc(N)cc1 + O → NO + CC=C(C)c1ccccc1; broken N-C in CC=C(C)c1ccc(N)cc1 435.2, O-H in O 496.4; formed N-O in NO 265.9, C-H in CC=C(C)c1ccccc1 472.0; ΔH 931.6 - 737.9 = 193.7 kJ/mol

CCC=C(C)NC(C)=O + Cl → CC(=O)NC(C)=CCl + CC; broken C-C in CCC=C(C)NC(C)=O 418.5, Cl-H in Cl 431.1; formed C-Cl in CC(=O)NC(C)=CCl 408.8, C-H in CC 422.8; ΔH 849.6 - 831.6 = 18.0 kJ/mol

COC(=O)C=C(C)C(N)=O + O → COC(=O)C=C(C)O + NC=O; broken C-C in COC(=O)C=C(C)C(N)=O 393.6, O-H in O 496.4; formed C-O in COC(=O)C=C(C)O 499.0, C-H in NC=O 392.6; ΔH 890.0 - 891.6 = -1.6 kJ/mol